**Bond strengths of Fc1ccc2ccc(Cc3ccccc3)cc2n1, calculated (gas phase, 298.15 K, ±3 kJ/mol)**

bond: radicals formed; bond dissociation enthalpy (kJ/mol)
C-F: fluorine atom, [F] + [c]1ccc2ccc(Cc3ccccc3)cc2n1; 527.3
C-C: Fc1ccc2cc[c]cc2n1 + benzyl radical, [CH2]c1ccccc1; 383.2
C-C: [CH2]c1ccc2ccc(F)nc2c1 + phenyl radical, [c]1ccccc1; 378.0
C-H: Fc1[c]cc2ccc(Cc3ccccc3)cc2n1 + hydrogen atom, [H]; 481.3
C-H: Fc1c[c]c2ccc(Cc3ccccc3)cc2n1 + hydrogen atom, [H]; 473.9
C-H: Fc1ccc2[c]cc(Cc3ccccc3)cc2n1 + hydrogen atom, [H]; 472.3
C-H: Fc1ccc2c[c]c(Cc3ccccc3)cc2n1 + hydrogen atom, [H]; 475.1
C-H: Fc1ccc2ccc([CH]c3ccccc3)cc2n1 + hydrogen atom, [H]; 346.7
C-H: Fc1ccc2ccc(Cc3[c]cccc3)cc2n1 + hydrogen atom, [H]; 471.0
C-H: Fc1ccc2ccc(Cc3c[c]ccc3)cc2n1 + hydrogen atom, [H]; 470.9
C-H: Fc1ccc2ccc(Cc3cc[c]cc3)cc2n1 + hydrogen atom, [H]; 472.5
C-H: Fc1ccc2ccc(Cc3ccccc3)[c]c2n1 + hydrogen atom, [H]; 481.6